## Geometry (computed, gas phase, Å, at the energy minimum)

### NS(=O)(=O)c1ccncc1B(O)O, C5H7BN2O4S

Rotational constants (GHz): 0.919, 0.752, 0.458

20
NS(=O)(=O)c1ccncc1B(O)O C5H7BN2O4S
N 0.013 -1.211 2.274
S 0.423 -1.767 0.804
O -0.226 -3.020 0.636
O 1.851 -1.659 0.729
C -0.254 -0.646 -0.400
C -1.137 -1.189 -1.321
C -1.682 -0.344 -2.282
N -1.412 0.958 -2.353
C -0.568 1.453 -1.444
C 0.068 0.718 -0.434
B 1.034 1.525 0.523
O 2.047 1.000 1.256
O 0.790 2.861 0.609
H 0.472 -0.350 2.540
H -0.976 -1.247 2.470
H -1.389 -2.238 -1.286
H -2.370 -0.734 -3.020
H -0.372 2.515 -1.515
H 2.248 0.074 1.053
H 1.441 3.301 1.161

### NS(=O)(=O)c1ccncc1Br, C5H5BrN2O2S

Rotational constants (GHz): 0.864, 0.760, 0.441

16
NS(=O)(=O)c1ccncc1Br C5H5BrN2O2S
N -0.797 0.212 2.537
S -0.696 1.220 1.269
O 0.307 2.176 1.596
O -2.021 1.593 0.923
C -0.042 0.272 -0.090
C 1.160 0.684 -0.654
C 1.676 -0.027 -1.729
N 1.080 -1.099 -2.256
C -0.070 -1.493 -1.714
C -0.669 -0.843 -0.638
Br -2.292 -1.546 0.010
H -1.466 -0.536 2.420
H 0.098 -0.071 2.908
H 1.669 1.547 -0.251
H 2.608 0.275 -2.187
H -0.545 -2.365 -2.145

### NS(=O)(=O)c1ccncc1/C=N\OC(F)(F)F, C7H6F3N3O3S

Rotational constants (GHz): 0.703, 0.264, 0.218

23
NS(=O)(=O)c1ccncc1/C=N\OC(F)(F)F C7H6F3N3O3S
N 0.399 0.470 -2.507
S -0.618 -0.792 -2.327
O -1.744 -0.603 -3.178
O 0.177 -1.977 -2.369
C -1.196 -0.601 -0.661
C -2.547 -0.387 -0.450
C -2.991 -0.248 0.861
N -2.185 -0.305 1.922
C -0.886 -0.502 1.698
C -0.325 -0.661 0.430
C 1.118 -0.932 0.278
N 2.091 -0.250 0.744
O 1.618 0.894 1.434
C 2.692 1.620 1.859
F 3.460 0.940 2.697
F 2.199 2.673 2.484
F 3.450 2.032 0.852
H 1.341 0.185 -2.732
H 0.029 1.200 -3.096
H -3.227 -0.330 -1.286
H -4.040 -0.084 1.066
H -0.249 -0.546 2.570
H 1.433 -1.797 -0.289

### NS(=O)(=O)c1ccncc1N(C(=O)O)[C@H](F)OC(=O)[C@H]1CCCO1, C12H14FN3O7S

Rotational constants (GHz): 0.284, 0.233, 0.201

38
NS(=O)(=O)c1ccncc1N(C(=O)O)[C@H](F)OC(=O)[C@H]1CCCO1 C12H14FN3O7S
N -0.128 3.457 -0.989
S -0.472 1.875 -0.963
O -1.136 1.606 0.269
O -1.077 1.559 -2.215
C 1.096 1.027 -0.939
C 1.687 0.748 -2.166
C 2.913 0.097 -2.187
N 3.568 -0.279 -1.088
C 2.996 -0.009 0.083
C 1.768 0.637 0.219
N 1.245 0.809 1.534
C 1.088 2.073 2.022
O 1.405 3.075 1.418
O 0.567 2.089 3.254
C 0.731 -0.340 2.215
F 1.767 -1.100 2.682
O 0.033 -1.104 1.289
C -1.026 -1.813 1.791
O -1.319 -1.825 2.952
C -1.802 -2.489 0.685
C -2.778 -1.476 0.040
C -2.561 -1.705 -1.457
C -1.113 -2.154 -1.495
O -0.959 -2.977 -0.338
H 0.238 3.763 -1.879
H 0.432 3.736 -0.188
H 1.183 1.013 -3.083
H 3.389 -0.134 -3.131
H 3.523 -0.321 0.974
H 0.482 3.018 3.493
H 0.113 -0.052 3.054
H -2.320 -3.331 1.140
H -2.503 -0.456 0.306
H -3.800 -1.652 0.362
H -3.207 -2.501 -1.824
H -2.734 -0.804 -2.042
H -0.854 -2.761 -2.358
H -0.434 -1.300 -1.439